# Enthalpies of isomers (calculated, isolated molecules, 298.15 K)

## C6H12O3 (±0.19 kcal/mol)

{"isomer": "COC/C=C(\\O)COC", "relative_enthalpy_kcal_per_mol": 0.0}
{"isomer": "COC/C=C(/O)COC", "relative_enthalpy_kcal_per_mol": 2.6}

## C5H11NO2 (±0.4 kcal/mol)

{"isomer": "CCNCOC(C)=O", "relative_enthalpy_kcal_per_mol": 0.0}
{"isomer": "CC(=O)CCOCN", "relative_enthalpy_kcal_per_mol": 15.2}

## C13H17NO2 (±0.7 kcal/mol)

{"isomer": "O=C(O)[C@H]1CCC[C@@H](Cc2ccccc2)N1", "relative_enthalpy_kcal_per_mol": 0.0}
{"isomer": "CC(=O)CCN(C=O)CCc1ccccc1", "relative_enthalpy_kcal_per_mol": 11.6}
{"isomer": "CN(C)/C(O)=C/C(=O)CCc1ccccc1", "relative_enthalpy_kcal_per_mol": 15.3}
{"isomer": "COC(=O)c1cccc(/C=C/CN(C)C)c1", "relative_enthalpy_kcal_per_mol": 33.4}
{"isomer": "COC(CCC#N)(OC)c1ccc(C)cc1", "relative_enthalpy_kcal_per_mol": 34.1}
{"isomer": "C=C(C)CN(C=O)Cc1ccc(OC)cc1", "relative_enthalpy_kcal_per_mol": 35.4}
{"isomer": "CN(C)CC(=O)C(=O)CCc1ccccc1", "relative_enthalpy_kcal_per_mol": 36.8}
{"isomer": "CN(C)c1cccc(C(=O)OCC2CC2)c1", "relative_enthalpy_kcal_per_mol": 39.5}
{"isomer": "CN(COc1ccccc1)C(=O)CC1CC1", "relative_enthalpy_kcal_per_mol": 40.9}
{"isomer": "Cc1ccc([C@@H]2CC[C@@H]([N+](=O)[O-])CC2)cc1", "relative_enthalpy_kcal_per_mol": 63.6}
{"isomer": "O=[N+]([O-])[C@H]1CCCC[C@@H]1Cc1ccccc1", "relative_enthalpy_kcal_per_mol": 64.5}
{"isomer": "CC(C)(C)[C@H]1C[C@@H]1c1ccc([N+](=O)[O-])cc1", "relative_enthalpy_kcal_per_mol": 88.5}

## C9H8N4O (±0.6 kcal/mol)

{"isomer": "CC(=O)Nc1ccc2ncncc2n1", "relative_enthalpy_kcal_per_mol": 0.0}
{"isomer": "CC(=O)Nc1cc2cncnc2cn1", "relative_enthalpy_kcal_per_mol": 2.7}
{"isomer": "O=C(Nc1ncc[nH]1)c1cccnc1", "relative_enthalpy_kcal_per_mol": 5.7}
{"isomer": "O=C(Nc1ncn[nH]1)c1ccccc1", "relative_enthalpy_kcal_per_mol": 6.1}
{"isomer": "O=C(Nc1ccccc1)c1nnc[nH]1", "relative_enthalpy_kcal_per_mol": 12.1}
{"isomer": "O=C(Nc1ncccn1)n1cccc1", "relative_enthalpy_kcal_per_mol": 14.6}
{"isomer": "O=C(Nc1ccccc1)c1c[nH]nn1", "relative_enthalpy_kcal_per_mol": 25.0}
{"isomer": "O=C(Nc1ccccc1)n1nccn1", "relative_enthalpy_kcal_per_mol": 26.5}
{"isomer": "CNC(=O)c1cccc2ncnnc12", "relative_enthalpy_kcal_per_mol": 28.9}
{"isomer": "Cc1cccc(C(=O)c2nn[nH]n2)c1", "relative_enthalpy_kcal_per_mol": 46.7}
{"isomer": "O/C(=C\\c1ccccc1)c1nnn[nH]1", "relative_enthalpy_kcal_per_mol": 51.5}
{"isomer": "COc1cn[nH]c1C#Cc1cc[nH]n1", "relative_enthalpy_kcal_per_mol": 92.4}

## C14H19NO (±0.3 kcal/mol)

{"isomer": "C=CCC/N=C(\\Cc1ccc(C)cc1)OC", "relative_enthalpy_kcal_per_mol": 0.0}
{"isomer": "C=CCC/N=C(/Cc1ccc(C)cc1)OC", "relative_enthalpy_kcal_per_mol": 4.5}

## C10H20NP (±0.2 kcal/mol)

{"isomer": "CP(C)N1CC[C@H]2CCCC[C@H]21", "relative_enthalpy_kcal_per_mol": 0.0}
{"isomer": "CP(C)N1CC[C@H]2CCCC[C@@H]21", "relative_enthalpy_kcal_per_mol": 0.7}